Conformers of CC(=O)OC/C=C\c1cccc(C)c1 (computed, gas phase, atoms numbered as in the SMILES, hydrogens last, from a machine-learned potential, ±0.1 kcal/mol):

conformer: shape, energy above the lowest (kcal/mol)
1: C1-C2-O4-C5 179°; C2-O4-C5-C6 -74°; O4-C5-C6-C7 -93°; C6-C7-C8-C9 37°, 0.00
2: C1-C2-O4-C5 180°; C2-O4-C5-C6 -75°; O4-C5-C6-C7 -94°; C6-C7-C8-C9 -142°, 0.23
3: C1-C2-O4-C5 -180°; C2-O4-C5-C6 177°; O4-C5-C6-C7 145°; C6-C7-C8-C9 35°, 0.44
4: C1-C2-O4-C5 179°; C2-O4-C5-C6 -175°; O4-C5-C6-C7 -99°; C6-C7-C8-C9 38°, 0.65
5: C1-C2-O4-C5 -177°; C2-O4-C5-C6 88°; O4-C5-C6-C7 -139°; C6-C7-C8-C9 -135°, 0.71